Calculated reaction enthalpies from bond strengths (isolated molecules, 298.15 K, bond dissociation enthalpies in kJ/mol, machine-learned potential, ±1.7 kJ/mol):

CC(C)C[SiH3] + Cl (hydrogen chloride) -> CC(C[SiH3])CCl + [H][H] (hydrogen); broken C-H in CC(C)C[SiH3] 426.3, Cl-H in Cl (hydrogen chloride) 431.1; formed C-Cl in CC(C[SiH3])CCl 358.2, H-H in [H][H] (hydrogen) 435.4; ΔH 857.4 - 793.6 = 63.8 kJ/mol

CC[SiH2]C + Br (hydrogen bromide) -> C[SiH2]CCBr + [H][H] (hydrogen); broken C-H in CC[SiH2]C 412.3, Br-H in Br (hydrogen bromide) 364.7; formed C-Br in C[SiH2]CCBr 288.7, H-H in [H][H] (hydrogen) 435.4; ΔH 777.0 - 724.1 = 52.9 kJ/mol